**Reaction thermochemistry, computed (isolated molecules, 298.15 K, machine-learned potential, ±3 kJ/mol)**

reaction: heat of reaction (kJ/mol)
C#CCC(N)CCc1ccccc1 + chlorine, ClCl -> C#CC(Cl)C(N)CCc1ccccc1 + hydrogen chloride, Cl: -111
C#CCC(N)CCc1ccccc1 + methane, C -> C#CCC(C)N + ethylbenzene, CCc1ccccc1: 14
CC(=O)Oc1cc(=O)cco1 + nitric acid, O[N+](=O)[O-] -> CC(=O)Oc1cc(=O)cc([N+](=O)[O-])o1 + water, O: -92
CC(=O)Oc1cc(=O)cco1 + chlorine, ClCl -> CC(=O)Oc1occc(=O)c1Cl + hydrogen chloride, Cl: -105
CC(C)CC(C)c1ccccc1 + methane, C -> ethane, CC + CC(C)CCc1ccccc1: 17
CC(C)CC(C)c1ccccc1 + nitric acid, O[N+](=O)[O-] -> CC(C)CC(C)c1ccccc1[N+](=O)[O-] + water, O: -117
Nc1cccc(NC(=O)C[N+](=O)[O-])c1 + chlorine, ClCl -> Nc1cccc(NC(=O)C(Cl)[N+](=O)[O-])c1 + hydrogen chloride, Cl: -90
Nc1cccc(NC(=O)C[N+](=O)[O-])c1 + 3 hydrogen, [H][H] -> NCC(=O)Nc1cccc(N)c1 + 2 water, O: -454
COC(=O)C1COC(N)C1 + chlorine, ClCl -> COC(=O)C1CC(N)OC1Cl + hydrogen chloride, Cl: -145
COC(=O)C1COC(N)C1 + methane, C -> CC1COC(N)C1 + methyl formate, COC=O: 40
COC1CN1 + chlorine, ClCl -> COC1NC1Cl + hydrogen chloride, Cl: -124
COC1CN1 + chlorine, ClCl -> COC1(Cl)CN1 + hydrogen chloride, Cl: -134
CCc1c(C)cccc1C(C)(C)C + chlorine, ClCl -> CCc1c(C)ccc(Cl)c1C(C)(C)C + hydrogen chloride, Cl: -81
CCc1c(C)cccc1C(C)(C)C + methane, C -> ethane, CC + Cc1cccc(C(C)(C)C)c1C: 5
CC(=O)C(N)C(=O)NCC(C)C + methylamine, CN -> CN=C(C)C(N)C(=O)NCC(C)C + water, O: -4
CC(=O)C(N)C(=O)NCC(C)C + water, O -> CC(=O)C(N)C(=O)O + CC(C)CN: 41
CC(=O)NCS(=O)(=O)NCC(N)=O + water, O -> CC(=O)NCS(=O)(=O)NCC(=O)O + ammonia, N: 11
CC(=O)NCS(=O)(=O)NCC(N)=O + water, O -> acetic acid, CC(=O)O + NCS(=O)(=O)NCC(N)=O: 31
C#CCC#CCO -> C#CCC#CC=O + hydrogen, [H][H]: 77
C#CCC#CCO + methane, C -> propyne, C#CC + CC#CCO: -8
CC(=O)NCOCOC(C)=O + water, O -> acetic acid, CC(=O)O + CC(=O)OCOCN: 23
CC(=O)NCOCOC(C)=O + chlorine, ClCl -> CC(=O)NC(Cl)OCOC(C)=O + hydrogen chloride, Cl: -127
CC(C)(C)c1cccc(C2CC2)n1 + hydrogen, [H][H] -> CC(C)c1cccc(C(C)(C)C)n1: -160
CC(C)(C)c1cccc(C2CC2)n1 + nitric acid, O[N+](=O)[O-] -> CC(C)(C)c1ccc([N+](=O)[O-])c(C2CC2)n1 + water, O: -122